Acidities (calculated, gas phase, 298.15 K, ±0.4 kcal/mol):

C1=CNC=CC1

ion formed,atom,deprotonation enthalpy (kcal/mol)
C1=C[N-]C=CC1,N,365.8

C=C(C)C1C=CNC=C1

ion formed,atom,deprotonation enthalpy (kcal/mol)
C=C(C)C1C=C[N-]C=C1,N,359.9